Conformers, calculated (gas phase, atoms numbered as in the SMILES, hydrogens last, machine-learned potential, ±0.1 kcal/mol)

**CO[C@H]1CC[C@]1(Cl)/C(=C\B(O)O)C(F)(F)F**

{"conformer": "1", "shape": "C1-O2-C3-C4 76°; C5-C6-C8-C9 -144°; C8-C9-B10-O11 94°; C9-B10-O11-H26 -3°; C9-B10-O12-H27 -178°", "delta_e_kcal_per_mol": 0.00}
{"conformer": "2", "shape": "C1-O2-C3-C4 87°; C5-C6-C8-C9 -150°; C8-C9-B10-O11 -41°; C9-B10-O11-H26 2°; C9-B10-O12-H27 -1°", "delta_e_kcal_per_mol": 0.17}
{"conformer": "3", "shape": "C1-O2-C3-C4 79°; C5-C6-C8-C9 28°; C8-C9-B10-O11 62°; C9-B10-O11-H26 177°; C9-B10-O12-H27 3°", "delta_e_kcal_per_mol": 0.88}
{"conformer": "4", "shape": "C1-O2-C3-C4 79°; C5-C6-C8-C9 29°; C8-C9-B10-O11 -123°; C9-B10-O11-H26 -176°; C9-B10-O12-H27 177°", "delta_e_kcal_per_mol": 3.51}
{"conformer": "5", "shape": "C1-O2-C3-C4 85°; C5-C6-C8-C9 -171°; C8-C9-B10-O11 -127°; C9-B10-O11-H26 -180°; C9-B10-O12-H27 -176°", "delta_e_kcal_per_mol": 4.61}

**CO[C@H]1CC[C@@]1(Cl)/C(=C\B(O)O)C(F)(F)F**

{"conformer": "1", "shape": "C1-O2-C3-C4 86°; C5-C6-C8-C9 143°; C8-C9-B10-O11 -134°; C9-B10-O11-H26 7°; C9-B10-O12-H27 0°", "delta_e_kcal_per_mol": 0.00}
{"conformer": "2", "shape": "C1-O2-C3-C4 82°; C5-C6-C8-C9 134°; C8-C9-B10-O11 -137°; C9-B10-O11-H26 -176°; C9-B10-O12-H27 174°", "delta_e_kcal_per_mol": 4.11}
{"conformer": "3", "shape": "C1-O2-C3-C4 86°; C5-C6-C8-C9 -24°; C8-C9-B10-O11 -51°; C9-B10-O11-H26 -177°; C9-B10-O12-H27 176°", "delta_e_kcal_per_mol": 6.66}

**NS(=O)(=O)[C@H](Nc1ncc(Cl)[nH]1)[N+](=O)[O-]**

{"conformer": "1", "shape": "H16-N1-S2-O3 2°; N1-S2-C5-N6 157°; S2-C5-N6-C7 169°; C5-N6-C7-N8 -2°; S2-C5-N13-O14 85°", "delta_e_kcal_per_mol": 0.00}
{"conformer": "2", "shape": "H16-N1-S2-O3 113°; N1-S2-C5-N6 -49°; S2-C5-N6-C7 -37°; C5-N6-C7-N8 102°; S2-C5-N13-O14 -73°; hydrogen bond N1-H···N8 2.13 Å; hydrogen bond N12-H···O15 2.15 Å", "delta_e_kcal_per_mol": 0.10}
{"conformer": "3", "shape": "H16-N1-S2-O3 174°; N1-S2-C5-N6 -72°; S2-C5-N6-C7 169°; C5-N6-C7-N8 -14°; S2-C5-N13-O14 -87°", "delta_e_kcal_per_mol": 0.43}
{"conformer": "4", "shape": "H16-N1-S2-O3 -171°; N1-S2-C5-N6 62°; S2-C5-N6-C7 -69°; C5-N6-C7-N8 74°; S2-C5-N13-O14 -118°; hydrogen bond N1-H···N8 2.00 Å", "delta_e_kcal_per_mol": 1.16}

**Cc1ccc([SiH2]CP(C)C)cc1**

{"conformer": "1", "shape": "C4-C5-Si6-C7 89°; C5-Si6-C7-P8 49°; Si6-C7-P8-C9 -89°", "delta_e_kcal_per_mol": 0.00}
{"conformer": "2", "shape": "C4-C5-Si6-C7 94°; C5-Si6-C7-P8 -54°; Si6-C7-P8-C9 -174°", "delta_e_kcal_per_mol": 0.00}
{"conformer": "3", "shape": "C4-C5-Si6-C7 -98°; C5-Si6-C7-P8 -72°; Si6-C7-P8-C9 -81°", "delta_e_kcal_per_mol": 0.71}
{"conformer": "4", "shape": "C4-C5-Si6-C7 -84°; C5-Si6-C7-P8 -179°; Si6-C7-P8-C9 178°", "delta_e_kcal_per_mol": 0.93}
{"conformer": "5", "shape": "C4-C5-Si6-C7 -126°; C5-Si6-C7-P8 70°; Si6-C7-P8-C9 50°", "delta_e_kcal_per_mol": 2.01}

**CC(C)(C)[C@H]1CCCC[C@H]1NN**

{"conformer": "1", "shape": "C1-C2-C5-C6 -42°; C9-C10-N11-N12 -70°; C10-N11-N12-H33 88°; C2 on C5 equatorial; N11 on C10 axial", "delta_e_kcal_per_mol": 0.00}
{"conformer": "2", "shape": "C1-C2-C5-C6 -167°; C9-C10-N11-N12 -63°; C10-N11-N12-H33 -85°; C2 on C5 equatorial; N11 on C10 axial", "delta_e_kcal_per_mol": 0.10}
{"conformer": "3", "shape": "C1-C2-C5-C6 -41°; C9-C10-N11-N12 -75°; C10-N11-N12-H33 172°; C2 on C5 equatorial; N11 on C10 axial", "delta_e_kcal_per_mol": 3.40}
{"conformer": "4", "shape": "C1-C2-C5-C6 70°; C9-C10-N11-N12 57°; C10-N11-N12-H33 155°; C2 on C5 equatorial; N11 on C10 axial", "delta_e_kcal_per_mol": 3.69}

**Cc1ccc([C@H](C=O)/C=C/O)cc1**

{"conformer": "1", "shape": "C4-C5-C6-C7 -123°; C5-C6-C7-O8 -127°; C5-C6-C9-C10 -14°; C9-C10-O11-H23 -1°", "delta_e_kcal_per_mol": 0.00}
{"conformer": "2", "shape": "C4-C5-C6-C7 -129°; C5-C6-C7-O8 -115°; C5-C6-C9-C10 -114°; C9-C10-O11-H23 1°", "delta_e_kcal_per_mol": 0.44}
{"conformer": "3", "shape": "C4-C5-C6-C7 -49°; C5-C6-C7-O8 112°; C5-C6-C9-C10 -123°; C9-C10-O11-H23 2°", "delta_e_kcal_per_mol": 0.61}
{"conformer": "4", "shape": "C4-C5-C6-C7 -97°; C5-C6-C7-O8 123°; C5-C6-C9-C10 143°; C9-C10-O11-H23 -1°", "delta_e_kcal_per_mol": 0.83}
{"conformer": "5", "shape": "C4-C5-C6-C7 -128°; C5-C6-C7-O8 -126°; C5-C6-C9-C10 -11°; C9-C10-O11-H23 -176°", "delta_e_kcal_per_mol": 1.37}